# Calculated enthalpies of isomers (gas phase, 298.15 K)

## C15H14O (±3 kJ/mol)

| isomer | ΔH relative to the lowest isomer listed (kJ/mol) |
| --- | --- |
| C#C[C@H]1C=C[C@@H](c2ccc(OC)cc2)C=C1 | 219 |
| COc1ccc([C@@H]2C=CC3=CC=C[C@H]32)cc1 | 107 |
| C1=C(c2ccco2)C[C@@H]1Cc1ccccc1 | 100 |
| Cc1ccc([C@@H]2C=C(c3ccco3)C2)cc1 | 92 |
| Cc1ccc(C2=C[C@@H](c3ccco3)C2)cc1 | 90 |
| C1=C(c2ccco2)[C@@H](c2ccccc2)CC1 | 0 |

## C13H21BrN6O3S (±1.4 kJ/mol)

| isomer | ΔH relative to the lowest isomer listed (kJ/mol) |
| --- | --- |
| CO[C@@]1(OCCBr)CC[C@H](S)[C@@]1(/C=N\c1cnc[nH]1)N(N)C(N)=O | 41 |
| CO[C@@]1(OCCBr)CC[C@@H](S)[C@@]1(/C=N\c1cnc[nH]1)N(N)C(N)=O | 31 |
| CO[C@@]1(OCCBr)CC[C@H](S)[C@@]1(/C=N/c1cnc[nH]1)N(N)C(N)=O | 10 |
| CO[C@@]1(OCCBr)CC[C@@H](S)[C@@]1(/C=N/c1cnc[nH]1)N(N)C(N)=O | 0 |

## C10H12O2 (±2 kJ/mol)

| isomer | ΔH relative to the lowest isomer listed (kJ/mol) |
| --- | --- |
| OCc1ccc(O)c(C2CC2)c1 | 176 |
| CCc1ccccc1C(=O)OC | 56 |
| CCc1cccc(C(=O)OC)c1 | 47 |
| CCc1ccccc1OC(C)=O | 47 |
| CC(C)c1ccccc1C(=O)O | 15 |
| CC(C)c1ccc(C(=O)O)cc1 | 0 |

## C7H15BrSi (±1.7 kJ/mol)

| isomer | ΔH relative to the lowest isomer listed (kJ/mol) |
| --- | --- |
| C[Si](C)(C)[C@@H]1CC[C@H]1Br | 19 |
| C=C[C@@H](Br)C[Si](C)(C)C | 0 |

## C9H11NO2 (±2 kJ/mol)

| isomer | ΔH relative to the lowest isomer listed (kJ/mol) |
| --- | --- |
| C[C@@H](C[N+](=O)[O-])c1ccccc1 | 164 |
| C[C@@H](Cc1ccccc1)[N+](=O)[O-] | 153 |
| CN(C)CC(=C=O)c1ccco1 | 125 |
| CC(=O)CC(=N)Cc1ccco1 | 14 |
| COC(=N)COc1ccccc1 | 2 |
| CC(=O)CCC(=N)c1ccco1 | 0 |

## C8H7NO3 (±2 kJ/mol)

| isomer | ΔH relative to the lowest isomer listed (kJ/mol) |
| --- | --- |
| O=[N+]([O-])c1cccc([C@@H]2CO2)c1 | 220 |
| O=C/C=N/C(=O)Cc1ccco1 | 0 |

## C14H14OS (±1.1 kJ/mol)

| isomer | ΔH relative to the lowest isomer listed (kJ/mol) |
| --- | --- |
| COc1ccc(C/C=C\c2cccs2)cc1 | 8 |
| COc1ccc(C/C=C/c2cccs2)cc1 | 0 |

## C10H13ClN2OS (±3 kJ/mol)

| isomer | ΔH relative to the lowest isomer listed (kJ/mol) |
| --- | --- |
| CS[C@@H](N)C(=O)NCc1ccc(Cl)cc1 | 6 |
| CSCNC(=O)[C@@H](N)c1ccc(Cl)cc1 | 0 |